Proton affinities (computed, isolated molecules, 298.15 K, ±1.9 kJ/mol)

O=CC1CCC(=O)N1:

ion formed,atom,proton affinity (kJ/mol)
O=CC1CCC(=[OH+])N1,O,877.7
O=C1CCC(C=[OH+])N1,O,787.4

COC(C)(O)B(O)O:

ion formed,atom,proton affinity (kJ/mol)
C[OH+]C(C)(O)B(O)O,O,841.4

Cn1cnc(C(=O)O)n1:

ion formed,atom,proton affinity (kJ/mol)
Cn1c[nH+]c(C(=O)O)n1,N,902.3
Cn1cnc(C(O)=[OH+])n1,O,847.9
Cn1cnc(C(=O)[OH2+])n1,O,762.7